# Conformers (computed, isolated molecules, atoms numbered as in the SMILES, hydrogens last, machine-learned potential, ±0.004 eV)

## CC(C)[C@@H](Cl)CC1CCC1

conformer,shape,relative energy (eV)
1,C1-C2-C4-Cl5 -66°; C2-C4-C6-C7 60°; C4-C6-C7-C8 63°,0.000
2,C1-C2-C4-Cl5 165°; C2-C4-C6-C7 168°; C4-C6-C7-C8 -171°,0.000
3,C1-C2-C4-Cl5 60°; C2-C4-C6-C7 177°; C4-C6-C7-C8 -168°,0.011
4,C1-C2-C4-Cl5 -65°; C2-C4-C6-C7 167°; C4-C6-C7-C8 78°,0.018
5,C1-C2-C4-Cl5 64°; C2-C4-C6-C7 63°; C4-C6-C7-C8 172°,0.023

## CC(C)(C)c1ccc(-c2cccs2)s1

conformer,shape,relative energy (eV)
1,C1-C2-C5-C6 0°; C7-C8-C9-C10 -180°,0.000
2,C1-C2-C5-C6 121°; C7-C8-C9-C10 29°,0.019

## C=C[C@@H](OC/C=C/CO)c1ccc(N)cc1

conformer,shape,relative energy (eV)
1,C1-C2-C3-O4 -135°; C2-C3-O4-C5 -161°; C3-O4-C5-C6 -80°; O4-C5-C6-C7 128°; C6-C7-C8-O9 116°,0.000
2,C1-C2-C3-O4 0°; C2-C3-O4-C5 -170°; C3-O4-C5-C6 -175°; O4-C5-C6-C7 4°; C6-C7-C8-O9 120°,0.084
3,C1-C2-C3-O4 -2°; C2-C3-O4-C5 -172°; C3-O4-C5-C6 174°; O4-C5-C6-C7 122°; C6-C7-C8-O9 6°,0.100
4,C1-C2-C3-O4 124°; C2-C3-O4-C5 -170°; C3-O4-C5-C6 180°; O4-C5-C6-C7 124°; C6-C7-C8-O9 -121°,0.115
5,C1-C2-C3-O4 120°; C2-C3-O4-C5 -79°; C3-O4-C5-C6 -82°; O4-C5-C6-C7 -5°; C6-C7-C8-O9 120°,0.116